Computed enthalpies of isomers of C7H15O3P (isolated molecules, 298.15 K, ±2 kJ/mol)

isomer	enthalpy above the lowest of these (kJ/mol)
COC(=O)C[C@H](CO)P(C)C	174
COC(=O)[C@H](CO)CP(C)C	168
CP(C)[C@H](CCCO)C(=O)O	132
CP(C)C[C@H](CO)CC(=O)O	129
C=CCCCP(=O)(OC)OC	11
CC(=O)OCCCP(C)(C)=O	0